Tautomers, computed (gas phase, 298.15 K, from a machine-learned potential, ±0.02 eV)

{"tautomer_a": "C=CC=C(O)OCC#N", "tautomer_b": "C=CCC(=O)OCC#N", "delta_h_a_to_b_ev": -0.896, "delta_g_a_to_b_ev": -0.901}
{"tautomer_a": "OC=CCCc1ccccc1", "tautomer_b": "O=CCCCc1ccccc1", "delta_h_a_to_b_ev": -0.328, "delta_g_a_to_b_ev": -0.340}